Conformers of C=CCC(=S)c1ccc(OC)cc1, computed (isolated molecules, atoms numbered as in the SMILES, hydrogens last, machine-learned potential, ±0.4 kJ/mol)

{"conformer": "1", "shape": "C1-C2-C3-C4 -3°; C2-C3-C4-S5 100°; C3-C4-C6-C7 -176°; C8-C9-O10-C11 -180°", "delta_e_kj_per_mol": 0.00}
{"conformer": "2", "shape": "C1-C2-C3-C4 -7°; C2-C3-C4-S5 100°; C3-C4-C6-C7 7°; C8-C9-O10-C11 180°", "delta_e_kj_per_mol": 0.11}
{"conformer": "3", "shape": "C1-C2-C3-C4 -6°; C2-C3-C4-S5 102°; C3-C4-C6-C7 3°; C8-C9-O10-C11 -180°", "delta_e_kj_per_mol": 0.17}
{"conformer": "4", "shape": "C1-C2-C3-C4 116°; C2-C3-C4-S5 -111°; C3-C4-C6-C7 -164°; C8-C9-O10-C11 -1°", "delta_e_kj_per_mol": 0.27}